Calculated interaction energies (gas phase, molecules kept rigid in the shapes that they have in contact, zero with the same shapes far apart, ±0.4 kJ/mol):

**C[C@@H](F)CO and c1ccncc1, C···N**

distance (Å)  energy (kJ/mol)
2.96          -11.3
3.16          -20.0
3.36          -22.0
3.56          -20.9
3.76          -18.5
4.06          -14.6
4.36          -11.2
4.86          -7.2
5.36          -4.7
6.36          -2.2
7.36          -1.2
9.36          -0.5

**CC#N and N#N, C···N**

distance (Å)  energy (kJ/mol)
2.91          -1.7
3.11          -4.3
3.31          -4.9
3.51          -4.6
3.71          -4.0
4.01          -3.0
4.31          -2.2
4.81          -1.3
5.31          -0.8
6.31          -0.4
7.31          -0.2
9.31          -0.1

**[C-]#N and C=O, N···C**

distance (Å)  energy (kJ/mol)
2.73          -38.1
2.93          -48.2
3.13          -50.6
3.33          -49.2
3.53          -46.1
3.83          -40.5
4.13          -35.2
4.63          -27.9
5.13          -22.4
6.13          -15.3
7.13          -11.3
9.13          -6.8